Acidities, calculated (gas phase, 298.15 K, ±0.02 eV)

CC(C)(C)C(C)(C)CN

{"ion_formed": "CC(C)(C)C(C)(C)C[NH-]", "atom": "N", "deprotonation_enthalpy_ev": 16.971}

CC(C)(C)C(C)(C)CO

{"ion_formed": "CC(C)(C)C(C)(C)C[O-]", "atom": "O", "deprotonation_enthalpy_ev": 16.045}

CC(C)(C)C(C)(C)CS

{"ion_formed": "CC(C)(C)C(C)(C)C[S-]", "atom": "S", "deprotonation_enthalpy_ev": 15.255}